# Calculated enthalpies of homolysis of COc1ccc(COC(=N)CCO)cc1 (isolated molecules, 298.15 K, ±0.03 eV)

| bond | radicals formed | enthalpy of homolysis (eV) |
| --- | --- | --- |
| C-O | [CH3] + N=C(CCO)OCc1ccc([O])cc1 | 2.832 |
| C-O | [CH2]c1ccc(OC)cc1 + N=C([O])CCO | 2.927 |
| C-C | [CH2]C(=N)OCc1ccc(OC)cc1 + [CH2]O | 3.571 |
| C-H | COc1ccc([CH]OC(=N)CCO)cc1 + [H] | 3.785 |
| C-H | COc1ccc(COC(=N)[CH]CO)cc1 + [H] | 4.090 |
| C-H | COc1ccc(COC(=N)C[CH]O)cc1 + [H] | 4.100 |
| C-C | COc1ccc(CO[C]=N)cc1 + [CH2]CO | 4.145 |
| C-O | [CH2]CC(=N)OCc1ccc(OC)cc1 + [OH] | 4.173 |
| C-O | COc1ccc(C[O])cc1 + N=[C]CCO | 4.212 |
| C-H | [CH2]Oc1ccc(COC(=N)CCO)cc1 + [H] | 4.243 |
| N-H | COc1ccc(COC(=[N])CCO)cc1 + [H] | 4.244 |
| C-O | C[O] + N=C(CCO)OCc1cc[c]cc1 | 4.435 |
| C-C | COc1cc[c]cc1 + [CH2]OC(=N)CCO | 4.450 |
| O-H | COc1ccc(COC(=N)CC[O])cc1 + [H] | 4.640 |
| C-H | COc1c[c]c(COC(=N)CCO)cc1 + [H] | 4.902 |
| C-H | COc1[c]cc(COC(=N)CCO)cc1 + [H] | 4.905 |